Reaction enthalpies from bond strengths, computed (isolated molecules, 298.15 K, bond dissociation enthalpies in kJ/mol, from a machine-learned potential, ±2 kJ/mol)

Cn1nnnc1[N+](=O)[O-] + OO -> O=[N+]([O-])c1nnnn1CO + O
Broken: C-H in Cn1nnnc1[N+](=O)[O-] 408.1, O-O in OO 209.5
Formed: C-O in O=[N+]([O-])c1nnnn1CO 391.0, H-O in O 496.4
ΔH = 617.6 - 887.4 = -269.8 kJ/mol